Calculated forces (±0.009 eV/Å), one bond to hydrogen stretched or pressed. Atoms in the order of the SMILES, hydrogens last

molecule             bond    relaxed length (Å)  length (Å)  force on H, away from its neighbour (eV/Å)  energy above the relaxed shape (eV)
C=C(C)COCOCCCO       C1–H12  1.079               0.950       6.751                                       0.384
COc1ccc([SiH2]C)cc1  C8–H20  1.090               0.959       6.427                                       0.371